Calculated positions (Å) and forces (eV/Å, ±0.009), distorted molecules. Atoms in the order of the SMILES, hydrogens last

## NCC[C@@H]([SiH3])Br

Energy above the relaxed shape: 0.554 eV

16
positions, forces
N -0.399 1.335 -0.967 1.473 -1.599 1.410
C -0.059 1.353 0.492 -0.766 2.622 -1.197
C -0.472 0.107 1.155 -1.568 0.004 0.176
C 0.228 -1.095 0.591 0.442 -0.355 3.535
Si 0.367 -1.417 -1.161 -1.504 -1.357 -2.957
Br 2.080 -1.044 1.395 -0.147 -0.186 -0.404
H 0.069 2.061 -1.434 0.865 0.928 -0.645
H -1.352 1.497 -1.116 -1.635 0.111 0.021
H -0.554 2.274 0.900 0.433 -0.927 0.343
H 1.004 1.483 0.629 0.384 0.135 -0.293
H -0.392 0.250 2.254 0.070 -0.554 -0.657
H -1.537 -0.043 0.903 0.104 -0.008 0.340
H -0.177 -1.974 1.126 0.184 0.224 -0.528
H 0.808 -2.854 -1.328 -0.209 0.390 0.315
H 1.357 -0.698 -1.899 0.516 0.635 -0.269
H -1.051 -1.348 -1.875 1.357 -0.062 0.810

## C=C[C@@H](O/C=C/c1ccc(N)cc1)B(O)O

Energy above the relaxed shape: 5.872 eV

30
positions, forces
C -2.743 2.453 0.085 3.260 -0.226 2.257
C -1.701 2.416 -0.781 1.182 1.809 6.479
C -0.229 2.894 -0.382 -2.243 -3.450 -2.811
O 0.644 2.018 -1.315 0.391 5.504 -0.268
C 0.979 0.799 -1.019 -3.689 -1.499 2.134
C 0.145 0.104 -0.214 -0.560 -2.835 4.695
C 0.306 -1.373 0.160 3.818 -2.382 -3.763
C 1.104 -2.324 -0.692 -2.390 5.745 1.646
C 1.503 -3.528 -0.349 -0.365 -0.697 0.127
C 1.009 -4.076 0.739 -1.722 -2.854 4.448
N 1.316 -5.485 1.054 -3.496 2.498 3.946
C 0.212 -3.240 1.630 2.266 -11.129 1.995
C 0.026 -2.054 1.328 -5.137 12.643 0.286
B -0.130 4.424 -0.722 5.034 2.083 -0.331
O 1.123 4.858 -1.319 -0.659 -3.688 -0.400
O -0.902 5.407 -0.139 7.732 2.991 -3.390
H -2.501 2.514 1.233 -0.780 -0.001 -2.318
H -3.712 2.239 -0.229 -1.490 -0.153 -0.325
H -1.895 2.395 -1.737 -0.649 -0.469 -5.065
H 0.023 2.634 0.631 0.024 0.046 0.471
H 1.601 0.323 -1.696 1.419 -0.560 -1.133
H -0.518 0.527 0.698 1.353 -0.227 -2.740
H 1.557 -1.879 -1.478 1.040 1.130 -2.949
H 2.010 -4.172 -0.934 2.053 -1.423 -2.346
H 1.535 -6.071 0.308 0.020 -0.893 -1.441
H 0.499 -5.867 1.712 2.662 0.762 -2.232
H -0.201 -3.778 2.521 0.404 0.950 -0.690
H -0.624 -1.246 1.964 1.323 -2.436 -0.437
H 1.685 3.993 -1.639 -2.359 3.091 1.270
H -1.578 4.946 0.056 -8.442 -4.328 2.888